Geometry (computed, isolated molecules, Å, at the energy minimum)

16
C4H6N4O2
H 1.91 0.49 2.36
C -0.95 -1.63 -0.34
N 0.56 0.02 0.84
O 1.97 3.29 1.31
C -0.29 -0.31 -0.11
N -1.47 -1.68 -1.70
C 1.72 2.13 1.46
C 0.79 1.34 0.60
N 0.14 1.84 -0.44
H -0.23 -2.42 -0.09
H -1.78 -1.73 0.35
O 2.26 1.39 2.44
N -0.54 0.77 -0.87
H -0.74 -1.94 -2.36
H -1.15 0.81 -1.67
H -2.20 -2.37 -1.78
SMILES: NCc1nc(C(=O)O)n[nH]1

38
C13H16ClFN4O2S
H -3.17 0.77 3.05
C -2.34 1.01 -2.67
H 2.20 2.71 1.82
Cl 3.70 -1.40 -0.65
N 2.55 2.70 0.86
C 1.50 -2.07 0.79
C -2.13 -0.47 2.01
N 1.62 -3.33 0.30
H -1.79 2.68 -1.41
H 4.03 1.25 1.11
S 0.24 1.58 -1.91
H 1.30 -0.42 -2.59
C 2.18 0.23 0.92
H -2.17 1.62 -3.56
C 0.37 -0.55 2.03
H 0.04 -0.75 -1.38
C -0.87 -0.30 2.86
H -2.14 -1.05 -2.08
C 3.09 1.39 0.57
H 3.33 1.33 -0.49
C -1.82 0.94 -0.25
H -3.40 1.04 -2.43
O -3.27 -0.14 2.77
H 1.74 2.85 0.28
C -2.02 0.31 0.77
C -1.55 1.62 -1.51
N 0.48 -1.81 1.60
H -2.52 -0.81 -3.80
C 2.39 -1.05 0.42
C -1.94 -0.42 -2.96
N 1.15 0.47 1.75
F -0.86 0.98 3.37
C 0.28 -0.19 -2.29
O -0.58 -0.55 -3.33
H 2.47 -3.61 -0.15
H -0.91 -1.00 3.69
H 1.04 -4.03 0.73
H -2.22 -1.52 1.76
SMILES: NCc1nc([C@@H](F)[C@@H](O)C#C[C@@H]2CCOCS2)nc(N)c1Cl

38
C13H16ClFN4O2S
C -2.92 -0.26 1.00
C 0.22 0.66 -2.92
C -1.79 -1.00 0.33
H 3.55 2.56 1.63
C 1.23 0.89 -1.88
N 0.19 -2.33 -1.03
H 0.54 -3.91 1.73
O -0.93 1.45 -2.74
C -1.12 -2.04 0.94
C 2.86 2.52 0.78
H -4.18 -1.84 1.29
H -2.70 -0.12 2.05
H 0.62 0.91 -3.90
C 2.78 1.08 0.28
H 0.82 3.06 0.35
F -1.12 -1.10 -3.80
H 3.78 0.69 0.10
H 0.02 1.01 1.00
H 0.78 -1.41 -3.22
H -1.43 1.03 -2.02
C 1.50 3.07 1.20
N -4.21 -0.92 0.86
H -4.43 -1.05 -0.11
C -0.10 -0.85 -2.91
N -1.47 -0.63 -0.93
C 1.97 0.96 -0.93
N 0.58 -3.74 0.74
H 0.10 0.55 2.73
Cl -1.47 -2.53 2.55
C -0.11 -2.70 0.22
H 1.60 4.09 1.56
C 0.63 1.02 1.91
O 0.93 2.33 2.28
C -0.50 -1.32 -1.53
H 3.26 3.15 -0.02
H -2.98 0.73 0.54
S 2.11 0.01 1.61
H 1.40 -4.03 0.24
SMILES: NCc1nc([C@@H](F)[C@@H](O)C#C[C@H]2CCOCS2)nc(N)c1Cl

38
C13H16ClFN4O2S
C -1.62 0.42 -0.73
H 2.93 -1.23 0.97
O -1.81 -1.86 -1.40
H 0.86 0.43 -2.70
H -1.12 -0.50 5.23
H -0.17 3.49 -4.09
C 0.98 -1.42 2.87
H -3.40 -0.65 -1.09
C -0.21 -1.11 3.53
C 0.13 2.43 -0.79
C 2.19 -2.00 0.72
N -0.24 -1.69 0.87
H 2.61 -2.94 1.07
H -0.97 -2.02 -0.94
F -3.47 -0.39 1.41
S 1.82 1.74 -0.94
H -1.14 3.81 -1.84
C 0.01 2.76 -3.30
C -2.41 -0.82 -0.66
C 0.94 -1.70 1.52
H -0.71 1.94 -3.40
H 0.13 2.97 0.16
H -3.09 -2.25 0.77
N -0.26 -0.86 4.86
C -2.61 -1.26 0.79
H 2.59 0.79 -2.96
Cl 2.47 -1.44 3.74
C -1.31 -1.34 1.57
O 1.32 2.26 -3.53
C -0.86 1.36 -0.74
C 1.63 1.21 -2.66
H 0.60 -0.73 5.37
H 1.41 -2.78 -0.99
H 0.58 4.24 -1.86
C -0.13 3.41 -1.94
N -1.37 -1.05 2.86
H 1.62 -1.17 -1.03
N 2.04 -2.04 -0.72
SMILES: NCc1nc([C@@H](F)[C@H](O)C#C[C@@H]2CCOCS2)nc(N)c1Cl

17
C5H6ClF2N3
C -0.17 -0.36 -1.52
H 1.37 -1.90 2.20
N -0.19 -1.04 -0.34
C -0.06 0.96 -1.19
H 0.40 0.23 2.67
C -0.09 -0.12 0.66
C 0.01 2.15 -2.07
H -1.18 -0.52 2.43
N -0.01 1.10 0.18
H 0.09 -2.28 3.13
Cl -0.25 -1.15 -3.02
C -0.14 -0.53 2.09
N 0.36 -1.89 2.23
F 1.04 2.05 -2.95
H -0.23 -2.04 -0.20
H 0.15 3.06 -1.48
F -1.12 2.28 -2.82
SMILES: NCc1nc(C(F)F)c(Cl)[nH]1

18
C5H5F2N3O2S
C -1.93 2.02 -1.25
H -1.38 -1.31 2.20
O 3.50 0.55 -1.02
O 3.06 -1.08 0.37
C 0.37 -1.60 1.19
S 0.83 1.52 -1.36
H 0.86 -2.42 0.67
C 0.30 -0.41 0.26
C -0.76 1.18 -0.84
N -0.91 -2.06 1.70
F -1.78 2.42 -2.53
N -0.90 0.17 -0.02
N 2.73 -0.13 -0.34
C 1.34 0.21 -0.39
H -2.86 1.47 -1.14
H 1.02 -1.35 2.03
H -1.52 -2.31 0.94
F -1.99 3.13 -0.48
SMILES: NCc1nc(C(F)F)sc1[N+](=O)[O-]